# Bond strengths, computed (isolated molecules, 298.15 K, ±0.02 eV)

## COc1nonc1F

{"bond": "C-F", "radicals_formed": "COc1[c]non1 + [F]", "bond_dissociation_enthalpy_ev": 5.487}
{"bond": "C-O", "radicals_formed": "C[O] + Fc1[c]non1", "bond_dissociation_enthalpy_ev": 4.760}
{"bond": "C-H", "radicals_formed": "[CH2]Oc1nonc1F + [H]", "bond_dissociation_enthalpy_ev": 4.357}
{"bond": "C-O", "radicals_formed": "[CH3] + [O]c1nonc1F", "bond_dissociation_enthalpy_ev": 3.131}

## C#CCC(=O)N(C)CSC

{"bond": "C-H", "radicals_formed": "[C]#CCC(=O)N(C)CSC + [H]", "bond_dissociation_enthalpy_ev": 5.795}
{"bond": "C-C", "radicals_formed": "[C]#C + [CH2]C(=O)N(C)CSC", "bond_dissociation_enthalpy_ev": 5.235}
{"bond": "C-H", "radicals_formed": "C#CCC(=O)N(C)CS[CH2] + [H]", "bond_dissociation_enthalpy_ev": 4.106}
{"bond": "C-H", "radicals_formed": "C#CCC(=O)N([CH2])CSC + [H]", "bond_dissociation_enthalpy_ev": 4.069}
{"bond": "C-N", "radicals_formed": "C#CC[C]=O + C[N]CSC", "bond_dissociation_enthalpy_ev": 4.029}
{"bond": "C-H", "radicals_formed": "C#CCC(=O)N(C)[CH]SC + [H]", "bond_dissociation_enthalpy_ev": 4.005}
{"bond": "C-N", "radicals_formed": "C#CCC(=O)[N]CSC + [CH3]", "bond_dissociation_enthalpy_ev": 3.905}
{"bond": "C-H", "radicals_formed": "C#C[CH]C(=O)N(C)CSC + [H]", "bond_dissociation_enthalpy_ev": 3.809}
{"bond": "C-N", "radicals_formed": "C#CCC(=O)[N]C + [CH2]SC", "bond_dissociation_enthalpy_ev": 3.646}
{"bond": "C-S", "radicals_formed": "C#CCC(=O)N(C)C[S] + [CH3]", "bond_dissociation_enthalpy_ev": 3.268}
{"bond": "C-C", "radicals_formed": "C#C[CH2] + CSCN(C)[C]=O", "bond_dissociation_enthalpy_ev": 3.181}
{"bond": "C-S", "radicals_formed": "C#CCC(=O)N([CH2])C + C[S]", "bond_dissociation_enthalpy_ev": 2.960}

## C=CCNC=C[N+](=O)[O-]

{"bond": "C-H", "radicals_formed": "C=CCNC=[C][N+](=O)[O-] + [H]", "bond_dissociation_enthalpy_ev": 5.180}
{"bond": "C-H", "radicals_formed": "[CH]=CCNC=C[N+](=O)[O-] + [H]", "bond_dissociation_enthalpy_ev": 4.861}
{"bond": "C-N", "radicals_formed": "C=CC[NH] + [CH]=C[N+](=O)[O-]", "bond_dissociation_enthalpy_ev": 4.817}
{"bond": "C-H", "radicals_formed": "C=CCN[C]=C[N+](=O)[O-] + [H]", "bond_dissociation_enthalpy_ev": 4.757}
{"bond": "C-H", "radicals_formed": "C=[C]CNC=C[N+](=O)[O-] + [H]", "bond_dissociation_enthalpy_ev": 4.733}
{"bond": "N-H", "radicals_formed": "C=CC[N]C=C[N+](=O)[O-] + [H]", "bond_dissociation_enthalpy_ev": 4.103}
{"bond": "C-C", "radicals_formed": "[CH]=C + [CH2]NC=C[N+](=O)[O-]", "bond_dissociation_enthalpy_ev": 3.956}
{"bond": "C-N", "radicals_formed": "[CH]=CNCC=C + O=[N+][O-]", "bond_dissociation_enthalpy_ev": 3.490}
{"bond": "C-H", "radicals_formed": "C=C[CH]NC=C[N+](=O)[O-] + [H]", "bond_dissociation_enthalpy_ev": 3.375}
{"bond": "C-N", "radicals_formed": "[CH2]C=C + [NH]C=C[N+](=O)[O-]", "bond_dissociation_enthalpy_ev": 2.877}

## O=C(O)c1ccco1

{"bond": "C-H", "radicals_formed": "O=C(O)c1[c]cco1 + [H]", "bond_dissociation_enthalpy_ev": 5.242}
{"bond": "C-H", "radicals_formed": "O=C(O)c1c[c]co1 + [H]", "bond_dissociation_enthalpy_ev": 5.219}
{"bond": "C-H", "radicals_formed": "O=C(O)c1cc[c]o1 + [H]", "bond_dissociation_enthalpy_ev": 5.199}
{"bond": "C-C", "radicals_formed": "O=[C]O + [c]1ccco1", "bond_dissociation_enthalpy_ev": 4.893}
{"bond": "O-H", "radicals_formed": "[O]C(=O)c1ccco1 + [H]", "bond_dissociation_enthalpy_ev": 4.789}
{"bond": "C-O", "radicals_formed": "O=[C]c1ccco1 + [OH]", "bond_dissociation_enthalpy_ev": 4.706}

## C=CCOC(=O)C(O)C(F)(F)F

{"bond": "C-F", "radicals_formed": "C=CCOC(=O)C(O)[C](F)F + [F]", "bond_dissociation_enthalpy_ev": 5.485}
{"bond": "O-H", "radicals_formed": "C=CCOC(=O)C([O])C(F)(F)F + [H]", "bond_dissociation_enthalpy_ev": 4.885}
{"bond": "C-H", "radicals_formed": "[CH]=CCOC(=O)C(O)C(F)(F)F + [H]", "bond_dissociation_enthalpy_ev": 4.859}
{"bond": "C-H", "radicals_formed": "C=[C]COC(=O)C(O)C(F)(F)F + [H]", "bond_dissociation_enthalpy_ev": 4.781}
{"bond": "C-O", "radicals_formed": "C=CC[O] + O=[C]C(O)C(F)(F)F", "bond_dissociation_enthalpy_ev": 4.457}
{"bond": "C-C", "radicals_formed": "[CH]=C + [CH2]OC(=O)C(O)C(F)(F)F", "bond_dissociation_enthalpy_ev": 4.368}
{"bond": "C-O", "radicals_formed": "C=CCOC(=O)[CH]C(F)(F)F + [OH]", "bond_dissociation_enthalpy_ev": 4.062}
{"bond": "C-H", "radicals_formed": "C=CCOC(=O)[C](O)C(F)(F)F + [H]", "bond_dissociation_enthalpy_ev": 3.830}
{"bond": "C-C", "radicals_formed": "C=CCO[C]=O + O[CH]C(F)(F)F", "bond_dissociation_enthalpy_ev": 3.793}
{"bond": "C-H", "radicals_formed": "C=C[CH]OC(=O)C(O)C(F)(F)F + [H]", "bond_dissociation_enthalpy_ev": 3.662}
{"bond": "C-C", "radicals_formed": "C=CCOC(=O)[CH]O + F[C](F)F", "bond_dissociation_enthalpy_ev": 3.503}
{"bond": "C-O", "radicals_formed": "[CH2]C=C + [O]C(=O)C(O)C(F)(F)F", "bond_dissociation_enthalpy_ev": 3.409}

## CC(C)(C)C1C=CNC=C1

{"bond": "C-H", "radicals_formed": "CC(C)(C)C1[C]=CNC=C1 + [H]", "bond_dissociation_enthalpy_ev": 4.868}
{"bond": "C-H", "radicals_formed": "CC(C)(C)C1C=[C]NC=C1 + [H]", "bond_dissociation_enthalpy_ev": 4.815}
{"bond": "C-H", "radicals_formed": "[CH2]C(C)(C)C1C=CNC=C1 + [H]", "bond_dissociation_enthalpy_ev": 4.418}
{"bond": "C-C", "radicals_formed": "[CH3] + C[C](C)C1C=CNC=C1", "bond_dissociation_enthalpy_ev": 3.780}
{"bond": "N-H", "radicals_formed": "CC(C)(C)C1C=C[N]C=C1 + [H]", "bond_dissociation_enthalpy_ev": 3.545}
{"bond": "C-H", "radicals_formed": "CC(C)(C)[C]1C=CNC=C1 + [H]", "bond_dissociation_enthalpy_ev": 3.218}
{"bond": "C-C", "radicals_formed": "C[C](C)C + [CH]1C=CNC=C1", "bond_dissociation_enthalpy_ev": 2.546}